## Deprotonation enthalpies of CC(=O)c1ccnc(CN)c1, calculated (gas phase, 298.15 K, ±0.02 eV)

ion formed: atom | deprotonation enthalpy (eV)
[CH2-]C(=O)c1ccnc(CN)c1: C | 15.367
CC(=O)c1ccnc(C[NH-])c1: N | 16.545